## Proton affinities of C#CC=[O+][O-] (calculated, isolated molecules, 298.15 K, machine-learned potential, ±1.7 kJ/mol)

{"ion_formed": "C#CC=[OH+2][O-]", "atom": "O", "proton_affinity_kj_per_mol": 583.5}